Bond lengths and angles (calculated, isolated molecules, atoms numbered as in the SMILES, hydrogens last)

**C[C@H](CCN)c1ccccc1**

| bond | length (Å) |
| --- | --- |
| C1-C2 | 1.527 |
| C2-C3 | 1.532 |
| C3-C4 | 1.520 |
| C4-N5 | 1.464 |
| C2-C6 | 1.511 |
| C6:C7 | 1.397 |
| C7:C8 | 1.390 |
| C8:C9 | 1.392 |
| C9:C10 | 1.389 |
| C10:C11 | 1.392 |
| C11:C6 | 1.394 |

| angle | value (degrees) |
| --- | --- |
| C1-C2-C3 | 110.5 |
| C1-C2-C6 | 111.9 |
| C3-C2-C6 | 111.0 |
| C2-C3-C4 | 113.8 |
| C3-C4-N5 | 110.4 |
| C2-C6-C7 | 121.1 |
| C2-C6-C11 | 120.6 |
| C7-C6-C11 | 118.3 |
| C6-C7-C8 | 120.9 |
| C7-C8-C9 | 120.2 |
| C8-C9-C10 | 119.5 |
| C9-C10-C11 | 120.1 |
| C10-C11-C6 | 121.0 |

**C[C@H](CCO)C(=O)OO**

| bond | length (Å) |
| --- | --- |
| C1-C2 | 1.530 |
| C2-C3 | 1.525 |
| C3-C4 | 1.512 |
| C4-O5 | 1.422 |
| C2-C6 | 1.504 |
| C6=O7 | 1.209 |
| C6-O8 | 1.345 |
| O8-O9 | 1.439 |

| angle | value (degrees) |
| --- | --- |
| C1-C2-C3 | 111.3 |
| C1-C2-C6 | 108.2 |
| C3-C2-C6 | 109.9 |
| C2-C3-C4 | 113.3 |
| C3-C4-O5 | 107.5 |
| C2-C6-O7 | 126.8 |
| C2-C6-O8 | 111.3 |
| O7-C6-O8 | 121.9 |
| C6-O8-O9 | 110.5 |

**C[C@H](CCO)C(N)=O**

| bond | length (Å) |
| --- | --- |
| C1-C2 | 1.523 |
| C2-C3 | 1.537 |
| C3-C4 | 1.525 |
| C4-O5 | 1.413 |
| C2-C6 | 1.517 |
| C6-N7 | 1.354 |
| C6=O8 | 1.224 |

| angle | value (degrees) |
| --- | --- |
| C1-C2-C3 | 110.7 |
| C1-C2-C6 | 114.8 |
| C3-C2-C6 | 110.2 |
| C2-C3-C4 | 114.4 |
| C3-C4-O5 | 112.6 |
| C2-C6-N7 | 117.5 |
| C2-C6-O8 | 121.2 |
| N7-C6-O8 | 121.3 |

**C[C@H](CCO)C1CC1**

| bond | length (Å) |
| --- | --- |
| C1-C2 | 1.525 |
| C2-C3 | 1.528 |
| C3-C4 | 1.518 |
| C4-O5 | 1.423 |
| C2-C6 | 1.508 |
| C6-C7 | 1.502 |
| C7-C8 | 1.504 |
| C8-C6 | 1.502 |

| angle | value (degrees) |
| --- | --- |
| C1-C2-C3 | 110.0 |
| C1-C2-C6 | 110.7 |
| C3-C2-C6 | 111.9 |
| C2-C3-C4 | 114.7 |
| C3-C4-O5 | 112.8 |
| C2-C6-C7 | 120.1 |
| C2-C6-C8 | 119.0 |
| C7-C6-C8 | 60.1 |
| C6-C7-C8 | 59.9 |
| C7-C8-C6 | 60.0 |

**C[C@H](CCO)N(C)C**

| bond | length (Å) |
| --- | --- |
| C1-C2 | 1.527 |
| C2-C3 | 1.527 |
| C3-C4 | 1.521 |
| C4-O5 | 1.414 |
| C2-N6 | 1.478 |
| N6-C7 | 1.457 |
| N6-C8 | 1.454 |

| angle | value (degrees) |
| --- | --- |
| C1-C2-C3 | 111.0 |
| C1-C2-N6 | 114.4 |
| C3-C2-N6 | 111.1 |
| C2-C3-C4 | 113.5 |
| C3-C4-O5 | 112.7 |
| C2-N6-C7 | 113.7 |
| C2-N6-C8 | 112.0 |
| C7-N6-C8 | 110.1 |

**C[C@H](CCc1ccccc1)C(N)=O**

| bond | length (Å) |
| --- | --- |
| C1-C2 | 1.526 |
| C2-C3 | 1.527 |
| C3-C4 | 1.531 |
| C4-C5 | 1.507 |
| C5:C6 | 1.397 |
| C6:C7 | 1.389 |
| C7:C8 | 1.392 |
| C8:C9 | 1.389 |
| C9:C10 | 1.393 |
| C2-C11 | 1.519 |
| C11-N12 | 1.360 |
| C11=O13 | 1.217 |
| C10:C5 | 1.394 |

| angle | value (degrees) |
| --- | --- |
| C1-C2-C3 | 110.8 |
| C1-C2-C11 | 108.8 |
| C3-C2-C11 | 109.6 |
| C2-C3-C4 | 113.8 |
| C3-C4-C5 | 113.2 |
| C4-C5-C6 | 120.7 |
| C4-C5-C10 | 121.0 |
| C6-C5-C10 | 118.3 |
| C5-C6-C7 | 120.9 |
| C6-C7-C8 | 120.2 |
| C7-C8-C9 | 119.5 |
| C8-C9-C10 | 120.1 |
| C9-C10-C5 | 121.1 |
| C2-C11-N12 | 115.7 |